# Geometry of NC/C=C/C=C\c1cccs1, C9H11NS, calculated (gas phase, Å, at the energy minimum)

Rotational constants (GHz): 1.971, 0.441, 0.377

22
NC/C=C/C=C\c1cccs1 C9H11NS
H 0.6216 0.1306 -0.2705
C -1.3136 -1.1942 3.6451
C 0.1803 -0.0589 -1.2407
H 1.7725 2.2376 -2.8557
H -1.3386 -1.1929 -2.2759
C 2.0019 1.2900 -2.3624
H -0.8427 1.0212 1.1961
C -1.6992 -1.3632 -0.2328
N 2.6387 1.5876 -1.0905
C -0.9526 0.0360 3.1729
H 1.9935 2.0676 -0.4770
H -0.6489 0.8513 3.8110
S -1.7605 -2.2464 2.3742
C 0.7573 0.4481 -2.3391
H -2.5176 -2.0448 -0.4298
C -1.0040 -0.8952 -1.2887
C -1.4577 -1.0475 1.1700
H 2.7400 0.8024 -3.0039
H -1.3422 -1.5335 4.6664
C -1.0382 0.1217 1.7589
H 0.3049 0.2499 -3.3071
H 2.9049 0.7325 -0.6205